Enthalpies of isomers of C9H16NOP (calculated, gas phase, 298.15 K, ±0.2 kcal/mol):

isomer,ΔH relative to the lowest isomer listed (kcal/mol)
CC(=O)N/C=C(/C1CC1)P(C)C,0.0
CC(=O)N/C=C(\C1CC1)P(C)C,0.8